## Enthalpies of isomers, computed (isolated molecules, 298.15 K)

### C8H11NS (±1.9 kJ/mol)

isomer,enthalpy above the lowest of these (kJ/mol)
C[C@H]1CCCc2csnc21,0.0
c1nc2c(s1)CCCCC2,8.8
c1snc2c1CCCCC2,9.7
N#C[C@H]1C[C@@H]2CCS[C@@H]2C1,22.2
C=Cc1csc(C(C)C)n1,52.9
C=Cc1nc(C(C)C)cs1,55.0
CNCSc1ccccc1,60.3
CCc1csc(C2CC2)n1,88.0
CCc1nc(C2CC2)cs1,89.1
C=C[C@H](C)c1csc(N)c1,99.0
C=CCN(C)c1ccsc1,150.1
C#C[C@@H]1C[C@H]2NCS[C@H]2C1,197.4

### C7H14S (±0.8 kJ/mol)

isomer,enthalpy above the lowest of these (kJ/mol)
CS/C(C)=C\C(C)C,0.0
CS/C(C)=C/C(C)C,4.4

### C16H25N5O (±1.3 kJ/mol)

isomer,enthalpy above the lowest of these (kJ/mol)
N[C@H]1CCC[C@@H](NC(=O)Nc2cnc3c(c2)CCCCC3)N1,0.0
N[C@H]1CCC[C@H](NC(=O)Nc2cnc3c(c2)CCCCC3)N1,29.9

### C14H18N6OS2 (±1.4 kJ/mol)

isomer,enthalpy above the lowest of these (kJ/mol)
CS[C@H]1[C@H](/N=N/c2ccnc(C)c2)[C@H](Oc2nnsn2)C[C@@H]1C,0.0
CS[C@H]1[C@@H](/N=N/c2ccnc(C)c2)[C@H](Oc2nnsn2)C[C@@H]1C,1.1

### C9H13PS (±0.9 kJ/mol)

isomer,enthalpy above the lowest of these (kJ/mol)
C#C[C@H](C=C)S/C=C/P(C)C,0.0
C#C[C@H](C=C)S/C=C\P(C)C,2.9

### C13H25BrCl2Si (±1.1 kJ/mol)

isomer,enthalpy above the lowest of these (kJ/mol)
CC(C)(C[Si](C)(C)C)[C@H]1CC[C@H](Br)[C@@H](Cl)[C@H]1Cl,0.0
CC(C)(C[Si](C)(C)C)[C@H]1CC[C@@H](Br)[C@H](Cl)[C@@H]1Cl,4.4
CC(C)(C[Si](C)(C)C)[C@H]1CC[C@@H](Br)[C@H](Cl)[C@H]1Cl,4.7
CC(C)(C[Si](C)(C)C)[C@H]1CC[C@H](Br)[C@H](Cl)[C@@H]1Cl,12.1

### C7H8F3NO2 (±1 kJ/mol)

isomer,enthalpy above the lowest of these (kJ/mol)
O=C(CC1CC1)/N=C/OC(F)(F)F,0.0
O=C(CC1CC1)/N=C\OC(F)(F)F,4.1

### C16H15NO (±1.2 kJ/mol)

isomer,enthalpy above the lowest of these (kJ/mol)
Cc1ccc(/N=C/C=C/Oc2ccccc2)cc1,0.0
Cc1ccc(/N=C/C=C\Oc2ccccc2)cc1,1.1
Cc1ccc(/N=C\C=C\Oc2ccccc2)cc1,8.4
Cc1ccc(/N=C\C=C/Oc2ccccc2)cc1,12.2